Calculated bond strengths (isolated molecules, 298.15 K, from a machine-learned potential, ±0.02 eV)

C=COCC(=C)S(C)=O

bond	radicals formed	bond dissociation enthalpy (eV)
C-O	C=C[O] + [CH2]C(=C)S(C)=O	2.233
C-S	C=COCC(=C)[S]=O + [CH3]	2.234
C-S	C=[C]COC=C + C[S]=O	2.748
C-H	C=CO[CH]C(=C)S(C)=O + [H]	3.621
C-C	[CH2]OC=C + C=[C]S(C)=O	4.216
C-O	[CH]=C + C=C(C[O])S(C)=O	4.391
C-H	[CH2]S(=O)C(=C)COC=C + [H]	4.427
C-H	C=[C]OCC(=C)S(C)=O + [H]	4.767
C-H	[CH]=C(COC=C)S(C)=O + [H]	4.811
C-H	[CH]=COCC(=C)S(C)=O + [H]	4.890

C=COCC(=C)[N+](=O)[O-]

bond	radicals formed	bond dissociation enthalpy (eV)
C-O	C=C[O] + [CH2]C(=C)[N+](=O)[O-]	2.237
C-N	C=[C]COC=C + O=[N+][O-]	3.058
C-H	C=CO[CH]C(=C)[N+](=O)[O-] + [H]	3.652
C-O	[CH]=C + C=C(C[O])[N+](=O)[O-]	4.384
C-C	[CH2]OC=C + C=[C][N+](=O)[O-]	4.581
C-H	C=[C]OCC(=C)[N+](=O)[O-] + [H]	4.810
C-H	[CH]=COCC(=C)[N+](=O)[O-] + [H]	4.905
C-H	[CH]=C(COC=C)[N+](=O)[O-] + [H]	4.999

C=COCC(=C)[SiH3]

bond	radicals formed	bond dissociation enthalpy (eV)
C-O	C=C[O] + [CH2]C(=C)[SiH3]	2.268
C-H	C=CO[CH]C(=C)[SiH3] + [H]	3.598
Si-H	C=COCC(=C)[SiH2] + [H]	3.935
C-C	[CH2]OC=C + C=[C][SiH3]	3.947
C-Si	C=[C]COC=C + [SiH3]	4.138
C-O	[CH]=C + C=C([SiH3])C[O]	4.379
C-H	[CH]=C([SiH3])COC=C + [H]	4.698
C-H	C=[C]OCC(=C)[SiH3] + [H]	4.777
C-H	[CH]=COCC(=C)[SiH3] + [H]	4.893

C=COCC(=C)c1ccc(C#N)cc1

bond	radicals formed	bond dissociation enthalpy (eV)
C-O	C=C[O] + [CH2]C(=C)c1ccc(C#N)cc1	2.222
C-H	C=CO[CH]C(=C)c1ccc(C#N)cc1 + [H]	3.618
C-C	[CH2]OC=C + C=[C]c1ccc(C#N)cc1	3.894
C-O	[CH]=C + C=C(C[O])c1ccc(C#N)cc1	4.400
C-H	C=[C]OCC(=C)c1ccc(C#N)cc1 + [H]	4.769
C-H	[CH]=C(COC=C)c1ccc(C#N)cc1 + [H]	4.856
C-H	C=COCC(=C)c1[c]cc(C#N)cc1 + [H]	4.874
C-H	[CH]=COCC(=C)c1ccc(C#N)cc1 + [H]	4.956
C-H	C=COCC(=C)c1c[c]c(C#N)cc1 + [H]	4.960
C-C	C=[C]COC=C + N#Cc1cc[c]cc1	4.983
C-C	C=COCC(=C)c1cc[c]cc1 + [C]#N	5.821

C=COCC(=C)c1ccc(C(F)(F)F)cc1

bond	radicals formed	bond dissociation enthalpy (eV)
C-O	C=C[O] + [CH2]C(=C)c1ccc(C(F)(F)F)cc1	2.220
C-H	C=CO[CH]C(=C)c1ccc(C(F)(F)F)cc1 + [H]	3.617
C-C	[CH2]OC=C + C=[C]c1ccc(C(F)(F)F)cc1	3.930
C-O	[CH]=C + C=C(C[O])c1ccc(C(F)(F)F)cc1	4.407
C-C	C=COCC(=C)c1cc[c]cc1 + F[C](F)F	4.810
C-H	C=[C]OCC(=C)c1ccc(C(F)(F)F)cc1 + [H]	4.816
C-H	[CH]=C(COC=C)c1ccc(C(F)(F)F)cc1 + [H]	4.858
C-H	C=COCC(=C)c1[c]cc(C(F)(F)F)cc1 + [H]	4.875
C-H	[CH]=COCC(=C)c1ccc(C(F)(F)F)cc1 + [H]	4.889
C-H	C=COCC(=C)c1c[c]c(C(F)(F)F)cc1 + [H]	4.946
C-C	C=[C]COC=C + FC(F)(F)c1cc[c]cc1	4.974
C-F	C=COCC(=C)c1ccc([C](F)F)cc1 + [F]	5.124

C=COCC(=C)c1ccc(F)cc1

bond	radicals formed	bond dissociation enthalpy (eV)
C-O	C=C[O] + [CH2]C(=C)c1ccc(F)cc1	2.221
C-H	C=CO[CH]C(=C)c1ccc(F)cc1 + [H]	3.627
C-C	[CH2]OC=C + C=[C]c1ccc(F)cc1	3.962
C-O	[CH]=C + C=C(C[O])c1ccc(F)cc1	4.402
C-H	C=[C]OCC(=C)c1ccc(F)cc1 + [H]	4.782
C-H	C=COCC(=C)c1[c]cc(F)cc1 + [H]	4.861
C-H	[CH]=C(COC=C)c1ccc(F)cc1 + [H]	4.884
C-H	[CH]=COCC(=C)c1ccc(F)cc1 + [H]	4.890
C-C	C=[C]COC=C + Fc1cc[c]cc1	4.987
C-H	C=COCC(=C)c1c[c]c(F)cc1 + [H]	4.990
C-F	C=COCC(=C)c1cc[c]cc1 + [F]	5.496